## Conformers, calculated (isolated molecules, atoms numbered as in the SMILES, hydrogens last, ±0.1 kcal/mol)

### CC(=O)N[C@H]1C[N@@]1C(F)F

conformer: shape, energy above the lowest (kcal/mol)
- 1: C1-C2-N4-C5 -180°; C2-N4-C5-C6 -166°; C6-N7-C8-F9 -96°, 0.00
- 2: C1-C2-N4-C5 180°; C2-N4-C5-C6 -177°; C6-N7-C8-F9 -96°, 0.01
- 3: C1-C2-N4-C5 178°; C2-N4-C5-C6 -155°; C6-N7-C8-F9 -98°, 0.02
- 4: C1-C2-N4-C5 171°; C2-N4-C5-C6 64°; C6-N7-C8-F9 145°, 1.20
- 5: C1-C2-N4-C5 176°; C2-N4-C5-C6 60°; C6-N7-C8-F9 145°, 1.26

### CC(=O)N[C@H]1C[N@]1Cl

- 1: C1-C2-N4-C5 -7°; C2-N4-C5-C6 -147°, 0.00
- 2: C1-C2-N4-C5 -180°; C2-N4-C5-C6 92°, 0.29
- 3: C1-C2-N4-C5 -6°; C2-N4-C5-C6 76°, 2.28

### CC(=O)N[C@H]1C[N@@]1Cl

- 1: C1-C2-N4-C5 -9°; C2-N4-C5-C6 -151°, 0.00
- 2: C1-C2-N4-C5 179°; C2-N4-C5-C6 89°, 0.90
- 3: C1-C2-N4-C5 -8°; C2-N4-C5-C6 68°, 3.01

### CC(=O)N[C@H]1C[N@]1[S@](C)=O

- 1: C1-C2-N4-C5 174°; C2-N4-C5-C6 129°; C6-N7-S8-C9 88°, 0.00
- 2: C1-C2-N4-C5 178°; C2-N4-C5-C6 129°; C6-N7-S8-C9 88°, 0.02
- 3: C1-C2-N4-C5 -178°; C2-N4-C5-C6 109°; C6-N7-S8-C9 88°, 0.08
- 4: C1-C2-N4-C5 -9°; C2-N4-C5-C6 -151°; C6-N7-S8-C9 89°, 0.50
- 5: C1-C2-N4-C5 6°; C2-N4-C5-C6 97°; C6-N7-S8-C9 87°, 1.49